Conformers of CS(=O)(=O)/C=N/CS(C)(=O)=O (computed, isolated molecules, atoms numbered as in the SMILES, hydrogens last, ±0.4 kJ/mol)

conformer  shape                                                  relative energy (kJ/mol)
1          C1-S2-C5-N6 -14°; C5-N6-C7-S8 -114°; N6-C7-S8-C9 -63°  0.0
2          C1-S2-C5-N6 -7°; C5-N6-C7-S8 83°; N6-C7-S8-C9 57°      0.8
3          C1-S2-C5-N6 105°; C5-N6-C7-S8 102°; N6-C7-S8-C9 62°    5.2
4          C1-S2-C5-N6 11°; C5-N6-C7-S8 91°; N6-C7-S8-C9 180°     10.0